# Reaction enthalpies from bond strengths, calculated (isolated molecules, 298.15 K, bond dissociation enthalpies in kJ/mol, ±2 kJ/mol)

CCNC(=O)CC(=O)OC + hydrogen sulfide, S -> methanethiol, CS + CNC(=O)CC(=O)OC: ΔH 27.0 kJ/mol
  broken: C-C in CCNC(=O)CC(=O)OC 348.8, S-H in hydrogen sulfide, S 380.5
  formed: C-S in methanethiol, CS 311.1, C-H in CNC(=O)CC(=O)OC 391.2

CCNC(=O)CC(C)(C)C + hydrogen, [H][H] -> ethylamine, CCN + CC(C)(C)CC=O: ΔH 52.0 kJ/mol
  broken: N-C in CCNC(=O)CC(C)(C)C 401.6, H-H in hydrogen, [H][H] 435.4
  formed: N-H in ethylamine, CCN 416.2, C-H in CC(C)(C)CC=O 368.8